**Bonds broken and formed, calculated (isolated molecules, 298.15 K, bond dissociation enthalpies in kcal/mol, ±0.4 kcal/mol)**

NCSCCl + hydrogen, [H][H] -> CSCCl + ammonia, N
Broken: C-N in NCSCCl 81.2, H-H in hydrogen, [H][H] 104.1
Formed: C-H in CSCCl 95.3, N-H in ammonia, N 107.2
ΔH = 185.3 - 202.5 = -17.2 kcal/mol